Pretzel cut from magnesium oxide, Mg29O29, heated, 1.5 ps at each temperature, calculated:

temperature (K): 300, 700, 1100, 1600, 2200
bonds left from before heating: 100%, 100%, 99%, 98%, 88%
pieces: 1, 1, 1, 1, 1
outcome: bends but holds, bends but holds, bends but holds, bends but holds, bends but holds

---

Starfish cut from silicon carbide, C6H16Si4, heated, 1.5 ps at each temperature:

temperature (K),bonds left from before heating,pieces,outcome
300,100%,1,holds its shape
700,100%,1,holds its shape
1100,100%,1,holds its shape
1600,100%,1,holds its shape
2200,100%,1,holds its shape

---

Windmill cut from silicon, H26Si18, heated, 1.5 ps at each temperature:

| temperature (K) | bonds left from before heating | pieces | outcome |
| --- | --- | --- | --- |
| 300 | 100% | 1 | holds its shape |
| 700 | 100% | 1 | holds its shape |
| 1100 | 100% | 1 | holds its shape |
| 1600 | 100% | 1 | holds its shape |
| 2200 | 100% | 1 | holds its shape |